# Enthalpies of isomers, computed (isolated molecules, 298.15 K, ±0.01 eV)

## C12H20

isomer: ΔH relative to the lowest isomer listed (eV)
CC(C)[C@@H]1C[C@H]1/C=C/C1CCC1: 0.000
CC(C)[C@@H]1C[C@H]1/C=C\C1CCC1: 0.043
CC(C)[C@@H]1C[C@@H]1/C=C/C1CCC1: 0.067
CC(C)[C@@H]1C[C@@H]1/C=C\C1CCC1: 0.090

## C8H15P

C/C(=C\P(C)C)C1CC1: 0.000
C/C(=C/P(C)C)C1CC1: 0.008

## C7H8F4N2OS

N#CN1[C@@H](F)OCC[C@@H](S)[C@@H]1C(F)(F)F: 0.000
N#CN1[C@@H](F)OCC[C@H](S)[C@@H]1C(F)(F)F: 0.034
N#CN1[C@H](C(F)(F)F)[C@H](S)CCO[C@@H]1F: 0.065
N#CN1[C@H](C(F)(F)F)[C@@H](S)CCO[C@@H]1F: 0.082